A relaxed molecule: computed positions (pm); atoms in the order of the SMILES, hydrogens last

18
C7H9ClO
C 195.9 225.6 149.8
C 120.8 125.4 102.5
C 50.2 134.2 -24.3
C -29.4 40.6 -78.4
C -66.2 -91.9 -18.0
C -213.4 -86.6 18.4
O -297.9 -156.9 -31.2
C -39.9 -208.0 -112.2
Cl 135.2 -227.7 -139.4
H 206.4 318.3 95.0
H 248.3 216.9 243.8
H 112.9 34.1 160.0
H 65.4 225.7 -80.3
H -74.4 60.9 -175.0
H -11.1 -107.3 75.0
H -239.5 -10.5 94.0
H -76.9 -301.2 -70.7
H -86.3 -191.7 -208.9

SMILES: C=C/C=C\[C@@H](C=O)CCl